# Heats of reaction (computed, isolated molecules, 298.15 K, ±2 kJ/mol)

reaction: type; ΔH (kJ/mol); ΔG (kJ/mol); log10 K
- O=C(CBr)OCS + C -> CCBr + O=COCS: exchange of groups with methane; 19.2; 11.6; -2.0
- CC(Cl)Cl + ClCl -> CC(Cl)(Cl)Cl + Cl: chlorination of a saturated carbon; -101.1; -95.1; 16.7
- O=CCSCC(=O)O + ClCl -> O=CCSC(Cl)C(=O)O + Cl: chlorination of a saturated carbon; -99.4; -96.5; 16.9
- N#CC=CC=N + [H][H] -> N#CCCC=N: hydrogenation of the C=C bond; -116.2; -80.9; 14.2
- CC(C)C(O)Cl -> CC(C)=CCl + O: loss of water; 47.9; -1.3; 0.2
- COC=CC=O + C -> C=COC + CC=O: exchange of groups with methane; 35.3; 26.3; -4.6
- CP(C)NC(N)=O + O -> CP(C)NC(=O)O + N: hydrolysis of the C(=O)-N bond; -0.8; 1.4; -0.2
- Nc1ccc(O)nn1 + O[N+](=O)[O-] -> Nc1cc([N+](=O)[O-])c(O)nn1 + O: nitration of the aromatic ring with nitric acid; -97.2; -90.7; 15.9
- CC(C=[N+]=[N-])CCl + C -> C=[N+]=[N-] + CC(C)CCl: exchange of groups with methane; 9.9; 4.5; -0.8
- NCCCCCC(N)=O + ClCl -> NCC(Cl)CCCC(N)=O + Cl: chlorination of a saturated carbon; -131.0; -129.2; 22.6